Conformers, calculated (gas phase, atoms numbered as in the SMILES, hydrogens last, machine-learned potential, ±0.1 kcal/mol):

c1cc2cc(SCc3nnn[nH]3)ccc2cn1:

conformer	shape	relative energy (kcal/mol)
1	C4-C5-S6-C7 3°; C5-S6-C7-C8 66°; S6-C7-C8-N9 -144°	0.00
2	C4-C5-S6-C7 161°; C5-S6-C7-C8 -57°; S6-C7-C8-N9 147°	1.07
3	C4-C5-S6-C7 -156°; C5-S6-C7-C8 55°; S6-C7-C8-N9 -143°	1.08
4	C4-C5-S6-C7 118°; C5-S6-C7-C8 -66°; S6-C7-C8-N9 -109°	1.48
5	C4-C5-S6-C7 -70°; C5-S6-C7-C8 -66°; S6-C7-C8-N9 -108°	2.06

COC(=O)[C@H]1C[C@H](F)C(=O)O1:

conformer	shape	relative energy (kcal/mol)
1	C1-O2-C3-O4 0°; O2-C3-C5-C6 104°	0.00
2	C1-O2-C3-O4 2°; O2-C3-C5-C6 -78°	0.44
3	C1-O2-C3-O4 1°; O2-C3-C5-C6 102°	1.27
4	C1-O2-C3-O4 -1°; O2-C3-C5-C6 -160°	1.65
5	C1-O2-C3-O4 179°; O2-C3-C5-C6 173°	7.59

COC(=O)N1CC[C@H](CO)CC1=O:

conformer	shape	relative energy (kcal/mol)
1	C1-O2-C3-O4 -5°; O2-C3-N5-C6 165°; C7-C8-C9-O10 62°; C8-C9-O10-H24 179°	0.00
2	C1-O2-C3-O4 -5°; O2-C3-N5-C6 166°; C7-C8-C9-O10 -60°; C8-C9-O10-H24 -177°	0.07
3	C1-O2-C3-O4 -5°; O2-C3-N5-C6 166°; C7-C8-C9-O10 -59°; C8-C9-O10-H24 -84°	0.67
4	C1-O2-C3-O4 -5°; O2-C3-N5-C6 166°; C7-C8-C9-O10 65°; C8-C9-O10-H24 -74°	0.68
5	C1-O2-C3-O4 0°; O2-C3-N5-C6 -179°; C7-C8-C9-O10 172°; C8-C9-O10-H24 169°	1.01

O=[N+]([O-])OCCS:

conformer	shape	relative energy (kcal/mol)
1	O1-N2-O4-C5 178°; N2-O4-C5-C6 -80°; O4-C5-C6-S7 -176°; C5-C6-S7-H12 -71°	0.00
2	O1-N2-O4-C5 179°; N2-O4-C5-C6 -178°; O4-C5-C6-S7 68°; C5-C6-S7-H12 -65°	0.09
3	O1-N2-O4-C5 -178°; N2-O4-C5-C6 79°; O4-C5-C6-S7 175°; C5-C6-S7-H12 -68°	0.22
4	O1-N2-O4-C5 176°; N2-O4-C5-C6 -79°; O4-C5-C6-S7 -63°; C5-C6-S7-H12 61°	0.27
5	O1-N2-O4-C5 0°; N2-O4-C5-C6 179°; O4-C5-C6-S7 179°; C5-C6-S7-H12 68°	0.46